# Isomers, computed (gas phase, 298.15 K, ±1.1 kJ/mol)

## C12H10FN3O2

isomer: relative enthalpy (kJ/mol)
O=C(Cc1nc[nH]c1/C(F)=N/O)c1ccccc1: 1.1
O=C(Cc1nc[nH]c1/C(F)=N\O)c1ccccc1: 0.0

## C3H6F2S2

FCCSSCF: 41.6
FC(F)CSCS: 19.7
CSSCC(F)F: 0.0

## C7H12O2

C=CCOC/C=C\OC: 9.5
C=CCOC/C=C/OC: 0.0

## C13H26N2O

CN[C@@H]1CN[C@H]2CC[C@@H](O)CCC[C@H]2[C@@H]1C: 12.5
CN[C@@H]1CN[C@@H]2CC[C@@H](O)CCC[C@@H]2[C@H]1C: 8.1
CN[C@@H]1CN[C@H]2CC[C@@H](O)CCC[C@@H]2[C@H]1C: 0.3
CN[C@@H]1CN[C@@H]2CC[C@H](O)CCC[C@@H]2[C@@H]1C: 0.0